# Electron affinities of radicals, calculated (isolated molecules, 298.15 K, machine-learned potential, ±2 kJ/mol)

radical: anion, electron affinity (kJ/mol)
C=C[N]C(=S)NC(C)C: C=C[N-]C(=S)NC(C)C, 256.2
C=CNC(=S)[N]C(C)C: C=CNC(=S)[N-]C(C)C, 298.5
[CH2]C(=O)Oc1cc(C(F)(F)F)no1: [CH2-]C(=O)Oc1cc(C(F)(F)F)no1, 284.3